Effects of one substituent (calculated, gas phase, 298.15 K, from a machine-learned potential, ±0.5 kcal/mol):

**Bond dissociation enthalpy**

substituent	molecule	product	bond dissociation enthalpy (kcal/mol)
hydroxymethyl	C#CCC(=O)NCCO	C#CCC([NH])=O + [CH2]CO	101.0
isopropyl	C#CCC(=O)NCC(C)C	C#CCC([NH])=O + [CH2]C(C)C	99.8
methoxycarbonyl	C#CCC(=O)NCC(=O)OC	C#CCC([NH])=O + [CH2]C(=O)OC	95.0
amino	C#CCC(=O)NCN	C#CCC([NH])=O + [CH2]N	95.2
trifluoromethyl	C#CCC(=O)NCC(F)(F)F	C#CCC([NH])=O + [CH2]C(F)(F)F	99.7
acetoxy	C#CCC(=O)NCOC(C)=O	C#CCC([NH])=O + [CH2]OC(C)=O	101.7
acetamido	C#CCC(=O)NCNC(C)=O	C#CCC([NH])=O + [CH2]NC(C)=O	96.3
carboxy	C#CCC(=O)NCC(=O)O	C#CCC([NH])=O + [CH2]C(=O)O	94.6
ethyl	C#CCC(=O)NCCC	C#CCC([NH])=O + [CH2]CC	99.1
dimethylamino	C#CCC(=O)NCN(C)C	C#CCC([NH])=O + [CH2]N(C)C	93.4
ethynyl	C#CCNC(=O)CC#C	C#C[CH2] + C#CCC([NH])=O	85.2
cyano	C#CCC(=O)NCC#N	C#CCC([NH])=O + [CH2]C#N	87.7
phenyl	C#CCC(=O)NCc1ccccc1	C#CCC([NH])=O + [CH2]c1ccccc1	86.5
2-hydroxyethyl	C#CCC(=O)NCCCO	C#CCC([NH])=O + [CH2]CCO	103.7
hydroxy	C#CCC(=O)NCO	C#CCC([NH])=O + [CH2]O	100.6
methyl	C#CCC(=O)NCC	C#CCC([NH])=O + [CH2]C	98.6
acetyl	C#CCC(=O)NCC(C)=O	C#CCC([NH])=O + [CH2]C(C)=O	94.2
aminomethyl	C#CCC(=O)NCCN	C#CCC([NH])=O + [CH2]CN	100.7
vinyl	C#CCC(=O)NCC=C	C#CCC([NH])=O + [CH2]C=C	83.8
bromo	C#CCC(=O)NCBr	C#CCC([NH])=O + [CH2]Br	98.4

substituent	molecule	product	bond dissociation enthalpy (kcal/mol)
ethynyl	C#Cc1cc(CO)n[nH]1	C#Cc1[c]c(CO)n[nH]1 + [H]	121.5
hydroxy	OCc1cc(O)[nH]n1	OCc1[c]c(O)[nH]n1 + [H]	121.2
formyl	O=Cc1cc(CO)n[nH]1	O=Cc1[c]c(CO)n[nH]1 + [H]	121.0
phenyl	OCc1cc(-c2ccccc2)[nH]n1	OCc1[c]c(-c2ccccc2)[nH]n1 + [H]	120.5
cyano	N#Cc1cc(CO)n[nH]1	N#Cc1[c]c(CO)n[nH]1 + [H]	122.0
H	OCc1cc[nH]n1	OCc1[c]c[nH]n1 + [H]	120.9
trifluoromethyl	OCc1cc(C(F)(F)F)[nH]n1	OCc1[c]c(C(F)(F)F)[nH]n1 + [H]	121.7
isopropyl	CC(C)c1cc(CO)n[nH]1	CC(C)c1[c]c(CO)n[nH]1 + [H]	120.4
hydroxymethyl	OCc1cc(CO)[nH]n1	OCc1[c]c(CO)[nH]n1 + [H]	120.7
ethyl	CCc1cc(CO)n[nH]1	CCc1[c]c(CO)n[nH]1 + [H]	120.5

**Deprotonation enthalpy**

substituent	molecule	product	deprotonation enthalpy (kcal/mol)
fluoro	CS(=O)(=O)CNC(=O)NCF	CS(=O)(=O)CNC(=O)[N-]CF	338.3
H	CNC(=O)NCS(C)(=O)=O	C[N-]C(=O)NCS(C)(=O)=O	346.3
vinyl	C=CCNC(=O)NCS(C)(=O)=O	C=CC[N-]C(=O)NCS(C)(=O)=O	343.3
carbamoyl	CS(=O)(=O)CNC(=O)NCC(N)=O	CS(=O)(=O)CNC(=O)[N-]CC(N)=O	334.1
methoxy	COCNC(=O)NCS(C)(=O)=O	COC[N-]C(=O)NCS(C)(=O)=O	344.0
hydroxy	CS(=O)(=O)CNC(=O)NCO	CS(=O)(=O)CNC(=O)[N-]CO	340.3
methylsulfonyl	CS(=O)(=O)CNC(=O)NCS(C)(=O)=O	CS(=O)(=O)C[N-]C(=O)NCS(C)(=O)=O	329.7
hydroxymethyl	CS(=O)(=O)CNC(=O)NCCO	CS(=O)(=O)CNC(=O)[N-]CCO	339.1
formyl	CS(=O)(=O)CNC(=O)NCC=O	CS(=O)(=O)CNC(=O)[N-]CC=O	338.0
cyano	CS(=O)(=O)CNC(=O)NCC#N	CS(=O)(=O)CNC(=O)[N-]CC#N	331.3
acetoxy	CC(=O)OCNC(=O)NCS(C)(=O)=O	CC(=O)OC[N-]C(=O)NCS(C)(=O)=O	339.6
acetyl	CC(=O)CNC(=O)NCS(C)(=O)=O	CC(=O)C[N-]C(=O)NCS(C)(=O)=O	340.1
methyl	CCNC(=O)NCS(C)(=O)=O	CC[N-]C(=O)NCS(C)(=O)=O	345.8
benzyl	CS(=O)(=O)CNC(=O)NCCc1ccccc1	CS(=O)(=O)CNC(=O)[N-]CCc1ccccc1	343.6
chloro	CS(=O)(=O)CNC(=O)NCCl	CS(=O)(=O)CNC(=O)[N-]CCl	334.8
trifluoromethyl	CS(=O)(=O)CNC(=O)NCC(F)(F)F	CS(=O)(=O)CNC(=O)[N-]CC(F)(F)F	335.0
ethyl	CCCNC(=O)NCS(C)(=O)=O	CCC[N-]C(=O)NCS(C)(=O)=O	345.2
mercapto	CS(=O)(=O)CNC(=O)NCS	CS(=O)(=O)CNC(=O)[N-]CS	337.2
cyclopropyl	CS(=O)(=O)CNC(=O)NCC1CC1	CS(=O)(=O)CNC(=O)[N-]CC1CC1	344.3
phenyl	CS(=O)(=O)CNC(=O)NCc1ccccc1	CS(=O)(=O)CNC(=O)[N-]Cc1ccccc1	342.0